**Conformers (calculated, gas phase, atoms numbered as in the SMILES, hydrogens last, ±0.1 kcal/mol)**

C[P@@](CC(F)(F)OC(F)(F)F)c1cnns1:

conformer  shape                                                                                       relative energy (kcal/mol)
1          C1-P2-C3-C4 -92°; P2-C3-C4-F5 177°; C3-C4-O7-C8 -165°; C4-O7-C8-F9 79°; C1-P2-C12-C13 144°  0.00
2          C1-P2-C3-C4 -85°; P2-C3-C4-F5 58°; C3-C4-O7-C8 163°; C4-O7-C8-F9 44°; C1-P2-C12-C13 146°    0.13
3          C1-P2-C3-C4 -179°; P2-C3-C4-F5 179°; C3-C4-O7-C8 165°; C4-O7-C8-F9 43°; C1-P2-C12-C13 139°  0.58
4          C1-P2-C3-C4 40°; P2-C3-C4-F5 177°; C3-C4-O7-C8 -163°; C4-O7-C8-F9 -43°; C1-P2-C12-C13 15°   0.68
5          C1-P2-C3-C4 -169°; P2-C3-C4-F5 63°; C3-C4-O7-C8 -86°; C4-O7-C8-F9 165°; C1-P2-C12-C13 147°  0.73

C[P@@](CC(F)F)[C@@]1(C)[C@@H](F)C[C@@]1(S)Cl:

conformer  shape                                                                          relative energy (kcal/mol)
1          C1-P2-C3-C4 -92°; P2-C3-C4-F5 -63°; C1-P2-C7-C8 -55°; C11-C12-S13-H27 -168°    0.00
2          C1-P2-C3-C4 -52°; P2-C3-C4-F5 -170°; C1-P2-C7-C8 -167°; C11-C12-S13-H27 -169°  1.11
3          C1-P2-C3-C4 -179°; P2-C3-C4-F5 61°; C1-P2-C7-C8 -62°; C11-C12-S13-H27 69°      1.24
4          C1-P2-C3-C4 -1°; P2-C3-C4-F5 72°; C1-P2-C7-C8 -54°; C11-C12-S13-H27 -167°      1.41
5          C1-P2-C3-C4 -92°; P2-C3-C4-F5 -63°; C1-P2-C7-C8 -55°; C11-C12-S13-H27 -46°     1.71

C[P@@](CC(F)F)[C@@H]1CCCCS1:

conformer  shape                                                                     relative energy (kcal/mol)
1          C1-P2-C3-C4 163°; P2-C3-C4-F5 172°; C1-P2-C7-C8 70°; P2 on C7 equatorial  0.00
2          C1-P2-C3-C4 -81°; P2-C3-C4-F5 -176°; C1-P2-C7-C8 -161°; P2 on C7 axial    0.17
3          C1-P2-C3-C4 -81°; P2-C3-C4-F5 -65°; C1-P2-C7-C8 76°; P2 on C7 equatorial  0.88
4          C1-P2-C3-C4 -160°; P2-C3-C4-F5 -174°; C1-P2-C7-C8 -161°; P2 on C7 axial   1.01
5          C1-P2-C3-C4 41°; P2-C3-C4-F5 51°; C1-P2-C7-C8 -160°; P2 on C7 axial       1.41